Geometry, computed (gas phase, Å, at the energy minimum)

CN[C@H]1C[C@@H](B(O)O[Si](C)(C)CCCO)[C@H]1NC(C)=O, C12H27BN2O4Si:

47
C12H27BN2O4Si
H -2.6849 -2.4498 -1.4183
Si 0.1562 1.2120 2.1366
H 1.1718 -4.0277 0.0816
C -0.2364 -0.3150 3.1229
C -0.2581 0.9610 -1.9809
N -2.7824 -0.3887 -1.7738
H 0.0316 -0.1817 4.1723
C -1.7783 -0.3288 -2.8259
O 3.7533 -1.0402 0.1665
C 1.9864 1.5899 2.1995
H 3.4136 -1.4879 -0.6188
C -1.3534 1.1299 -3.0704
H 3.9587 0.6773 2.1691
O 1.8511 -2.1711 -1.7188
H -2.1336 1.8777 -2.9117
H 0.7211 1.3742 -2.2413
H -2.0548 -0.9272 -3.7008
C 0.9039 -2.1912 -0.9400
N -0.2446 -1.5070 -1.1640
H -4.1813 -1.6735 -0.8982
H -1.3039 -0.5360 3.0771
C 0.9529 -2.9926 0.3344
C 2.9426 0.0988 0.3879
O -0.2590 0.8441 0.5749
C -3.4248 -1.6962 -1.6797
H -3.4900 0.3113 -1.9549
H 0.0266 -2.9457 0.9027
B -0.6367 1.5063 -0.5452
H 1.9214 -0.0840 0.0495
H 3.3207 0.9586 -0.1793
H -1.4813 3.1207 -1.2345
H 1.7799 -2.6181 0.9373
H 0.3310 -0.8728 -3.0173
H 2.1919 2.4445 1.5447
C -0.3679 -0.5699 -2.2417
H -1.8861 2.4844 2.6754
H 2.6593 -0.4653 2.4213
H -0.5895 2.8455 3.8204
C -0.8147 2.6644 2.7680
H 2.1890 1.9493 3.2141
H -0.8629 -1.3677 -0.3820
H -3.8965 -2.0068 -2.6193
H 0.3056 -1.1845 2.7496
C 2.9391 0.4335 1.8664
O -1.2678 2.7142 -0.3943
H -0.5834 3.5680 2.2051
H -0.9355 1.2638 -4.0659

Rotational constants (GHz): 0.358, 0.269, 0.202

OB(O)c1cc(CCn2ccc3c2CCS3)ccn1, C13H15BN2O2S:

34
C13H15BN2O2S
H 1.1427 0.6423 1.8088
C 0.1405 -1.9880 2.7378
C 0.7999 -2.3451 0.3500
H -2.6522 -1.5335 -0.3199
C -2.0079 -0.7141 0.0128
C 1.5227 -0.0083 -0.2126
C -2.8465 0.4653 0.5406
H -2.2856 1.3916 0.4297
C -0.8245 -1.2777 3.4228
H 1.1678 -3.3377 0.6082
N -0.1078 -1.9056 1.3863
H 0.9858 -2.5456 3.1039
H 0.9636 1.8123 -5.2221
N 0.5060 2.5140 -0.9129
S -3.1557 0.2114 2.3344
H -0.9012 -1.1862 4.4918
C 1.9826 -1.3866 0.1607
C -1.2096 -1.1145 1.2056
C 1.4187 0.3869 -1.5441
H -3.8035 0.5628 0.0350
H 2.5537 -1.3519 1.0891
H 0.2756 2.8502 1.1030
C 1.1054 0.8984 0.7573
H 0.2335 -2.4293 -0.5768
C 0.9099 1.6434 -1.8633
H 0.0769 3.8159 -2.6738
H 1.7276 -0.2744 -2.3441
O 1.1029 1.3769 -4.3789
H -1.4035 -0.3876 -0.8350
C 0.6108 2.1364 0.3611
B 0.7522 2.1746 -3.3345
C -1.6768 -0.7284 2.4327
O 0.2647 3.4224 -3.5356
H 2.6315 -1.7902 -0.6179

Rotational constants (GHz): 0.592, 0.235, 0.196

O=C(Nc1ccsc1)c1cccnn1, C9H7N3OS:

21
C9H7N3OS
H -3.0045 1.1124 -0.2503
N -0.6648 -0.4879 0.1823
C -2.0261 -0.7646 0.3326
C 1.3689 0.6752 -0.2870
C -2.4602 -2.0462 0.7812
C 2.0426 1.8264 -0.6924
H 0.0088 -1.2087 0.3983
H 1.4774 2.7051 -0.9637
C -3.8181 -2.1238 0.8689
H 4.0287 2.5931 -1.0152
N 3.3093 -0.5247 0.0415
C 4.0004 0.5472 -0.3375
C -0.1345 0.6828 -0.2328
N 1.9818 -0.4512 0.0644
C -3.0643 0.0960 0.0905
O -0.7664 1.6787 -0.5435
H -4.4109 -2.9671 1.1782
S -4.5663 -0.6585 0.4106
C 3.4158 1.7555 -0.7171
H -1.7908 -2.8581 1.0234
H 5.0733 0.4184 -0.3324

Rotational constants (GHz): 2.270, 0.271, 0.242

O=C1[C@H](CF)CC[C@@H]1c1ccc(F)cc1, C12H12F2O:

27
C12H12F2O
C -2.6049 0.5941 2.8021
C -0.2454 0.4366 -0.7483
H -2.5839 1.7684 -0.3472
H 1.9319 -2.9268 -1.1597
H -0.7955 0.8986 -1.5776
H 1.5945 0.8283 0.2973
H 1.0667 2.1892 -0.6927
C -0.6941 -0.2176 1.6330
C 2.3781 -1.9340 -1.1769
H 1.3695 -1.3194 -2.9198
C 1.4747 -0.9577 -1.8952
C 1.9298 0.5043 -1.8162
C 0.0939 -0.9722 -1.2318
H -3.9432 1.8707 1.7368
O -0.5833 -1.9582 -1.0957
C -2.2617 1.2288 0.5335
H 1.6751 1.0205 -2.7424
C -3.0313 1.2947 1.6916
H 3.0048 0.5955 -1.6701
H 0.2096 -0.8135 1.6143
C 1.1321 1.1041 -0.6500
C -1.4485 -0.1663 2.7969
F 2.5468 -1.5260 0.1461
H 3.3668 -1.9694 -1.6317
H -1.1556 -0.7034 3.6866
F -3.3380 0.6499 3.9272
C -1.0889 0.4808 0.4900

Rotational constants (GHz): 1.375, 0.320, 0.301